Calculated vibrations (isolated molecules, harmonic):

O=C(c1cccc2occc12)[C@@H]1SC[C@H]2CSCC[C@@H]2S1, C16H16O2S3:

Harmonic vibrations (cm^-1): 15, 38, 42, 77, 102, 127, 134, 145, 170, 219, 234, 256, 261, 274, 286, 302, 328, 350, 394, 398, 427, 450, 466, 481, 575, 582, 597, 609, 621, 653, 692, 710, 727, 750, 760, 773, 776, 790, 810, 816, 830, 848, 867, 898, 903, 914, 917, 929, 948, 981, 1002, 1034, 1049, 1071, 1074, 1078, 1100, 1109, 1146, 1159, 1172, 1178, 1184, 1215, 1225, 1232, 1255, 1272, 1278, 1289, 1292, 1303, 1316, 1330, 1348, 1365, 1373, 1387, 1395, 1463, 1468, 1473, 1474, 1489, 1523, 1569, 1626, 1655, 1734, 3027, 3034, 3035, 3041, 3053, 3066, 3078, 3086, 3096, 3109, 3134, 3194, 3207, 3219, 3277, 3302
Zero-point energy: 7.868 eV
Entropy at 298.15 K (vibrations below 60 cm^-1 counted as 60): 573.7 J/(mol K)
Rotational constants (GHz): 0.648, 0.115, 0.107

O=C(c1cccc2occc12)[C@@H]1SC[C@H]2CSCC[C@H]2S1, C16H16O2S3:

Harmonic vibrations (cm^-1): 18, 33, 43, 94, 108, 124, 141, 152, 179, 217, 221, 254, 263, 274, 283, 314, 327, 346, 365, 399, 449, 465, 479, 518, 575, 580, 596, 610, 620, 645, 681, 718, 725, 749, 752, 768, 782, 792, 813, 828, 849, 852, 859, 899, 907, 914, 916, 938, 949, 979, 983, 1015, 1036, 1051, 1071, 1075, 1104, 1111, 1145, 1164, 1176, 1177, 1196, 1215, 1216, 1230, 1253, 1260, 1274, 1291, 1292, 1309, 1315, 1324, 1364, 1366, 1370, 1393, 1398, 1463, 1464, 1471, 1474, 1493, 1521, 1569, 1626, 1656, 1727, 3020, 3029, 3034, 3038, 3042, 3051, 3055, 3087, 3098, 3106, 3108, 3195, 3210, 3219, 3277, 3302
Zero-point energy: 7.865 eV
Entropy at 298.15 K (vibrations below 60 cm^-1 counted as 60): 570.4 J/(mol K)
Rotational constants (GHz): 0.642, 0.121, 0.108

O=C(c1ccccc1)[C@@H](CCO)c1noc(Br)n1, C12H11BrN2O3:

Harmonic vibrations (cm^-1): 16, 38, 44, 58, 71, 111, 121, 136, 168, 198, 222, 236, 305, 325, 371, 386, 409, 425, 428, 451, 484, 532, 623, 624, 667, 682, 701, 755, 765, 774, 857, 863, 896, 910, 932, 955, 995, 999, 999, 1016, 1018, 1021, 1048, 1051, 1107, 1120, 1129, 1176, 1187, 1203, 1224, 1238, 1264, 1305, 1328, 1335, 1359, 1377, 1386, 1398, 1446, 1480, 1483, 1521, 1525, 1531, 1586, 1629, 1648, 1741, 3018, 3055, 3065, 3077, 3111, 3186, 3196, 3205, 3214, 3216, 3800
Zero-point energy: 5.923 eV
Entropy at 298.15 K (vibrations below 60 cm^-1 counted as 60): 549.3 J/(mol K)
Rotational constants (GHz): 0.397, 0.213, 0.161

O=C(c1ccccc1)[C@@H](Cc1cccnc1)c1ccccc1, C20H17NO:

Harmonic vibrations (cm^-1): 20, 25, 37, 39, 51, 59, 91, 136, 142, 168, 198, 236, 256, 330, 354, 381, 407, 408, 410, 426, 475, 505, 532, 572, 594, 624, 626, 636, 674, 698, 708, 714, 728, 760, 771, 802, 815, 832, 862, 863, 891, 933, 947, 948, 961, 971, 991, 998, 1003, 1007, 1008, 1015, 1017, 1022, 1044, 1048, 1052, 1062, 1076, 1100, 1105, 1135, 1170, 1175, 1177, 1197, 1203, 1209, 1218, 1234, 1252, 1273, 1300, 1325, 1334, 1343, 1352, 1369, 1374, 1379, 1458, 1482, 1486, 1489, 1514, 1529, 1531, 1621, 1629, 1631, 1642, 1647, 1650, 1732, 3048, 3059, 3113, 3145, 3166, 3172, 3173, 3178, 3184, 3186, 3194, 3196, 3202, 3206, 3208, 3210, 3213
Zero-point energy: 8.622 eV
Entropy at 298.15 K (vibrations below 60 cm^-1 counted as 60): 578.3 J/(mol K)
Rotational constants (GHz): 0.483, 0.182, 0.160

O=C(c1ccccc1)[C@@H](c1cccnn1)C(F)(F)F, C13H9F3N2O:

Harmonic vibrations (cm^-1): 20, 47, 58, 62, 87, 113, 128, 158, 190, 235, 277, 298, 325, 347, 377, 408, 427, 478, 502, 536, 543, 619, 624, 636, 670, 701, 718, 727, 772, 789, 818, 863, 870, 890, 916, 963, 970, 1004, 1016, 1018, 1018, 1029, 1038, 1052, 1067, 1108, 1110, 1155, 1169, 1177, 1186, 1207, 1215, 1247, 1282, 1299, 1305, 1335, 1362, 1401, 1436, 1470, 1484, 1532, 1602, 1625, 1629, 1647, 1746, 3112, 3186, 3192, 3197, 3200, 3208, 3209, 3214, 3220
Zero-point energy: 5.447 eV
Entropy at 298.15 K (vibrations below 60 cm^-1 counted as 60): 528.9 J/(mol K)
Rotational constants (GHz): 0.503, 0.313, 0.234

O=C(c1ccccc1)[C@@H](c1ccon1)[N+](=O)[O-], C11H8N2O4:

Harmonic vibrations (cm^-1): 22, 43, 54, 62, 92, 126, 135, 162, 199, 284, 330, 346, 392, 407, 435, 477, 588, 612, 623, 646, 682, 700, 711, 762, 786, 802, 854, 866, 891, 896, 919, 935, 959, 971, 1002, 1011, 1017, 1019, 1025, 1052, 1077, 1110, 1151, 1178, 1206, 1228, 1279, 1310, 1325, 1335, 1363, 1396, 1467, 1485, 1490, 1532, 1605, 1630, 1632, 1648, 1755, 3139, 3188, 3198, 3204, 3212, 3216, 3277, 3298
Zero-point energy: 4.887 eV
Entropy at 298.15 K (vibrations below 60 cm^-1 counted as 60): 501.0 J/(mol K)
Rotational constants (GHz): 0.686, 0.377, 0.287